Geometry and vibrations of Cc1ncncc1NS(=O)(=O)[C@@H]1CS[C@@H]2[C@@H]1C[C@@H]2S, C11H15N3O2S3 (computed, isolated molecules, Å, at the energy minimum)

34
Cc1ncncc1NS(=O)(=O)[C@@H]1CS[C@@H]2[C@@H]1C[C@@H]2S C11H15N3O2S3
H -4.427 1.946 -1.241
H 5.482 -1.265 -0.629
H -0.973 2.443 -0.800
N 4.043 -1.402 0.832
H 0.609 0.700 -0.481
O -0.538 -1.357 -1.890
C 1.847 -1.797 0.027
C -1.417 1.446 -0.824
H 1.517 -0.830 2.674
C 2.745 -1.583 1.079
O -1.928 -1.602 0.161
N 0.473 -2.012 0.287
C 2.364 -1.836 -1.264
S -2.024 1.995 1.662
C -0.415 0.535 -0.140
C -2.645 1.506 0.048
S -3.134 3.979 -1.313
C 2.302 -1.570 2.509
C -2.362 1.425 -2.048
H 1.911 -2.544 2.810
H 3.152 -1.331 3.139
H 1.718 -2.024 -2.109
H 0.317 1.385 1.748
H -2.021 1.928 -2.950
H -2.738 0.433 -2.286
C 4.430 -1.426 -0.443
H -3.683 4.330 -0.144
C -3.378 2.199 -1.132
C -0.570 0.877 1.376
S -0.725 -1.187 -0.487
N 3.660 -1.636 -1.507
H -3.091 0.515 0.133
H 0.226 -2.213 1.244
H -0.729 -0.028 1.960

Harmonic vibrations (cm^-1): 11, 27, 36, 59, 88, 120, 123, 142, 149, 151, 190, 208, 229, 248, 288, 308, 328, 337, 362, 417, 437, 453, 485, 501, 516, 540, 559, 571, 596, 656, 658, 679, 715, 754, 760, 794, 807, 839, 859, 891, 922, 938, 946, 951, 963, 991, 1005, 1036, 1041, 1055, 1060, 1123, 1143, 1158, 1171, 1179, 1194, 1201, 1215, 1225, 1250, 1251, 1258, 1272, 1290, 1310, 1323, 1332, 1335, 1370, 1409, 1420, 1434, 1441, 1480, 1482, 1492, 1498, 1511, 1606, 1625, 2702, 3033, 3056, 3069, 3077, 3080, 3088, 3096, 3127, 3129, 3155, 3162, 3198, 3213, 3594
Zero-point energy: 163.8 kcal/mol
Entropy at 298.15 K (vibrations below 60 cm^-1 counted as 60): 581.1 J/(mol K)
Rotational constants (GHz): 0.594, 0.163, 0.156